**Enthalpies of homolysis (computed, isolated molecules, 298.15 K, some bonds left out, from a machine-learned potential, ±0.02 eV)**

O=C1CC(Br)N1:

| bond | radicals formed | enthalpy of homolysis (eV) |
| --- | --- | --- |
| C-Br | O=C1C[CH]N1 + [Br] | 3.017 |
| C-H | O=C1[CH]C(Br)N1 + [H] | 4.365 |
| C-H | O=C1C[C](Br)N1 + [H] | 4.231 |
| N-H | O=C1CC(Br)[N]1 + [H] | 4.824 |

CC(=O)c1ccccc1S:

| bond | radicals formed | enthalpy of homolysis (eV) |
| --- | --- | --- |
| C-C | [CH3] + O=[C]c1ccccc1S | 3.620 |
| C-C | C[C]=O + Sc1[c]cccc1 | 4.211 |
| C-S | CC(=O)c1[c]cccc1 + [SH] | 3.729 |
| C-H | [CH2]C(=O)c1ccccc1S + [H] | 4.183 |
| C-H | CC(=O)c1[c]cccc1S + [H] | 4.792 |
| C-H | CC(=O)c1c[c]ccc1S + [H] | 4.928 |
| C-H | CC(=O)c1cc[c]cc1S + [H] | 4.892 |
| C-H | CC(=O)c1ccc[c]c1S + [H] | 4.914 |
| S-H | CC(=O)c1ccccc1[S] + [H] | 3.551 |

NC1CCCC(Br)N1:

| bond | radicals formed | enthalpy of homolysis (eV) |
| --- | --- | --- |
| C-N | [NH2] + BrC1CCC[CH]N1 | 3.661 |
| C-Br | NC1CCC[CH]N1 + [Br] | 3.043 |
| N-H | [NH]C1CCCC(Br)N1 + [H] | 4.459 |
| C-H | N[C]1CCCC(Br)N1 + [H] | 4.014 |
| C-H | NC1[CH]CCC(Br)N1 + [H] | 4.366 |
| C-H | NC1C[CH]CC(Br)N1 + [H] | 4.328 |
| C-H | NC1CCC[C](Br)N1 + [H] | 4.207 |
| N-H | NC1CCCC(Br)[N]1 + [H] | 4.331 |

NC(=O)c1nc(Oc2cc([N+](=O)[O-])nnn2)ns1:

| bond | radicals formed | enthalpy of homolysis (eV) |
| --- | --- | --- |
| C-N | [NH2] + O=[C]c1nc(Oc2cc([N+](=O)[O-])nnn2)ns1 | 4.588 |
| C-C | N[C]=O + O=[N+]([O-])c1cc(Oc2n[c]sn2)nnn1 | 4.493 |
| C-O | NC(=O)c1n[c]ns1 + [O]c1cc([N+](=O)[O-])nnn1 | 4.237 |
| C-O | NC(=O)c1nc([O])ns1 + O=[N+]([O-])c1c[c]nnn1 | 3.625 |
| N-H | [NH]C(=O)c1nc(Oc2cc([N+](=O)[O-])nnn2)ns1 + [H] | 5.107 |
| C-H | NC(=O)c1nc(Oc2[c]c([N+](=O)[O-])nnn2)ns1 + [H] | 5.049 |

CCNC(N)=S:

| bond | radicals formed | enthalpy of homolysis (eV) |
| --- | --- | --- |
| C-C | [CH3] + [CH2]NC(N)=S | 3.568 |
| C-N | [CH2]C + [NH]C(N)=S | 3.466 |
| C-N | CC[NH] + N[C]=S | 3.963 |
| C-N | CCN[C]=S + [NH2] | 3.987 |
| C-H | [CH2]CNC(N)=S + [H] | 4.428 |
| C-H | C[CH]NC(N)=S + [H] | 3.959 |
| N-H | CC[N]C(N)=S + [H] | 4.193 |
| N-H | CCNC([NH])=S + [H] | 4.190 |